Calculated geometry (gas phase, Å, at the energy minimum)

28
C11H13NO3
O -0.54 -1.08 2.50
C -1.09 1.49 2.26
H -1.15 1.21 3.30
C -0.82 -0.29 -1.40
O -1.77 0.50 1.46
H 2.02 1.11 -0.40
C 0.11 -0.10 -2.42
C 2.01 2.01 0.22
N 0.28 1.61 1.87
H 0.91 0.91 2.22
H -1.54 0.48 -1.19
C -0.80 -1.47 -0.65
C -1.77 -1.65 0.50
C 1.09 -2.25 -1.93
H 2.71 1.87 1.05
H 0.09 0.81 -2.99
H 0.18 -3.34 -0.32
H -1.61 2.41 2.04
H 1.79 -0.93 -3.48
H -1.77 -2.67 0.85
C -1.31 -0.75 1.62
H 2.33 2.86 -0.38
C 0.60 2.24 0.69
H 1.82 -3.01 -2.13
C 0.16 -2.44 -0.91
H -2.78 -1.36 0.20
C 1.07 -1.08 -2.68
O -0.20 2.92 0.08

Structure: CC(=O)NCOC(=O)Cc1ccccc1